Tautomeric equilibria, computed (isolated molecules, 298.15 K, from a machine-learned potential, ±0.02 eV):

tautomer A	tautomer B	ΔH (A to B) (eV)	ΔG (A to B) (eV)
COC(=O)C(C)OC(C)=O	C=C(O)OC(C)C(=O)OC	1.174	1.221
COC(=O)C(C)OC(C)=O	COC(O)=C(C)OC(C)=O	1.166	1.162
COC(=O)C(C)OC(C)=O	C=C(O)OC(C)=C(O)OC	2.336	2.335